# Bond dissociation enthalpies, calculated (isolated molecules, 298.15 K, ±0.5 kcal/mol)

## CCC1CC(S(C)(=O)=O)CO1

bond: radicals formed | bond dissociation enthalpy (kcal/mol)
- C-C: methyl radical ([CH3]) + [CH2]C1CC(S(C)(=O)=O)CO1 | 91.2
- C-C: ethyl radical ([CH2]C) + CS(=O)(=O)C1C[CH]OC1 | 86.4
- C-S: CCC1C[CH]CO1 + C[S](=O)=O | 71.0
- C-S: CCC1CC([S](=O)=O)CO1 + methyl radical ([CH3]) | 72.2
- C-H: [CH2]CC1CC(S(C)(=O)=O)CO1 + hydrogen atom ([H]) | 101.8
- C-H: C[CH]C1CC(S(C)(=O)=O)CO1 + hydrogen atom ([H]) | 100.0
- C-H: CC[C]1CC(S(C)(=O)=O)CO1 + hydrogen atom ([H]) | 94.0
- C-H: CCC1[CH]C(S(C)(=O)=O)CO1 + hydrogen atom ([H]) | 97.6
- C-H: CCC1C[C](S(C)(=O)=O)CO1 + hydrogen atom ([H]) | 98.5
- C-H: [CH2]S(=O)(=O)C1COC(CC)C1 + hydrogen atom ([H]) | 103.9
- C-H: CCC1CC(S(C)(=O)=O)[CH]O1 + hydrogen atom ([H]) | 92.2

## CCC1CC(S)CO1

- C-C: methyl radical ([CH3]) + [CH2]C1CC(S)CO1 | 90.8
- C-C: ethyl radical ([CH2]C) + SC1C[CH]OC1 | 85.1
- C-S: CCC1C[CH]CO1 + sulfanyl radical ([SH]) | 72.5
- C-H: [CH2]CC1CC(S)CO1 + hydrogen atom ([H]) | 101.6
- C-H: C[CH]C1CC(S)CO1 + hydrogen atom ([H]) | 99.7
- C-H: CC[C]1CC(S)CO1 + hydrogen atom ([H]) | 93.2
- C-H: CCC1[CH]C(S)CO1 + hydrogen atom ([H]) | 97.0
- C-H: CCC1C[C](S)CO1 + hydrogen atom ([H]) | 92.4
- S-H: CCC1CC([S])CO1 + hydrogen atom ([H]) | 87.4
- C-H: CCC1CC(S)[CH]O1 + hydrogen atom ([H]) | 91.9